Conformers, calculated (gas phase, atoms numbered as in the SMILES, hydrogens last, ±0.4 kJ/mol)

CCN1CCN(S(C)(=O)=O)CC1

conformer: shape, relative energy (kJ/mol)
1: C1-C2-N3-C4 170°; C5-N6-S7-C8 -70°; C2 on N3 equatorial; S7 on N6 equatorial, 0.00
2: C1-C2-N3-C4 -63°; C5-N6-S7-C8 142°; C2 on N3 equatorial; S7 on N6 equatorial, 11.92
3: C1-C2-N3-C4 173°; C5-N6-S7-C8 -72°, 26.69
4: C1-C2-N3-C4 -63°; C5-N6-S7-C8 73°, 34.02

COC[C@@](N)(/N=C/C1CCCC1)c1ccc(NN)s1

1: C1-O2-C3-C4 177°; O2-C3-C4-N5 56°; C3-C4-N5-H25 -38°; C3-C4-N6-C7 -117°; N6-C7-C8-C9 -126°; hydrogen bond N5-H···O2 2.22 Å, 0.00
2: C1-O2-C3-C4 174°; O2-C3-C4-N5 -60°; C3-C4-N5-H25 172°; C3-C4-N6-C7 10°; N6-C7-C8-C9 123°, 2.81
3: C1-O2-C3-C4 173°; O2-C3-C4-N5 -176°; C3-C4-N5-H25 -158°; C3-C4-N6-C7 91°; N6-C7-C8-C9 119°, 3.64
4: C1-O2-C3-C4 95°; O2-C3-C4-N5 51°; C3-C4-N5-H25 76°; C3-C4-N6-C7 156°; N6-C7-C8-C9 0°, 5.69
5: C1-O2-C3-C4 -178°; O2-C3-C4-N5 -53°; C3-C4-N5-H25 169°; C3-C4-N6-C7 154°; N6-C7-C8-C9 119°, 6.95

COC[C@@](N)(/N=C\C1CCCC1)c1ccc(NN)s1

1: C1-O2-C3-C4 179°; O2-C3-C4-N5 57°; C3-C4-N5-H25 72°; C3-C4-N6-C7 177°; N6-C7-C8-C9 -108°, 0.00
2: C1-O2-C3-C4 175°; O2-C3-C4-N5 56°; C3-C4-N5-H25 64°; C3-C4-N6-C7 75°; N6-C7-C8-C9 -123°, 9.53
3: C1-O2-C3-C4 -177°; O2-C3-C4-N5 -52°; C3-C4-N5-H25 11°; C3-C4-N6-C7 -88°; N6-C7-C8-C9 -116°, 10.83
4: C1-O2-C3-C4 179°; O2-C3-C4-N5 179°; C3-C4-N5-H25 -49°; C3-C4-N6-C7 179°; N6-C7-C8-C9 139°, 12.17
5: C1-O2-C3-C4 -83°; O2-C3-C4-N5 -47°; C3-C4-N5-H25 62°; C3-C4-N6-C7 76°; N6-C7-C8-C9 -139°, 16.91

O=S(=O)(NC1CCCCC1)[C@@H]1CCN[C@H]2CCCCC[C@H]21

1: O1-S2-N4-C5 153°; S2-N4-C5-C6 151°; O1-S2-C11-C12 45°; N4 on C5 equatorial; S2 on C11 axial; C16 on C15 equatorial; C20 on C21 axial, 0.00
2: O1-S2-N4-C5 -8°; S2-N4-C5-C6 85°; O1-S2-C11-C12 55°; N4 on C5 equatorial; S2 on C11 axial; C16 on C15 equatorial; C20 on C21 axial, 1.38
3: O1-S2-N4-C5 -156°; S2-N4-C5-C6 85°; O1-S2-C11-C12 80°; hydrogen bond N14-H···O1 2.20 Å, 5.83
4: O1-S2-N4-C5 -22°; S2-N4-C5-C6 -153°; O1-S2-C11-C12 -57°, 9.59
5: O1-S2-N4-C5 20°; S2-N4-C5-C6 107°; O1-S2-C11-C12 -172°; hydrogen bond N14-H···O3 2.22 Å, 11.06

C=C[C@@H]1C=CCC[C@@H]1c1ccncc1

1: C1-C2-C3-C4 16°; C7-C8-C9-C10 154°, 0.00
2: C1-C2-C3-C4 -120°; C7-C8-C9-C10 97°, 6.80
3: C1-C2-C3-C4 3°; C7-C8-C9-C10 93°, 8.27
4: C1-C2-C3-C4 123°; C7-C8-C9-C10 -5°, 17.06

C=CCc1cccc(CCl)c1

1: C1-C2-C3-C4 0°; C2-C3-C4-C5 89°; C7-C8-C9-Cl10 92°, 0.00
2: C1-C2-C3-C4 119°; C2-C3-C4-C5 123°; C7-C8-C9-Cl10 82°, 0.31
3: C1-C2-C3-C4 -119°; C2-C3-C4-C5 59°; C7-C8-C9-Cl10 -100°, 0.53
4: C1-C2-C3-C4 -121°; C2-C3-C4-C5 78°; C7-C8-C9-Cl10 -91°, 1.00